## Bond dissociation enthalpies (computed, gas phase, 298.15 K, ±0.4 kcal/mol)

### OC=CCCO

bond: radicals formed | bond dissociation enthalpy (kcal/mol)
C-C: [CH2]C=CO + [CH2]O | 73.4
C-H: OC=C[CH]CO + [H] | 83.6
O-H: [O]C=CCCO + [H] | 83.8
C-H: O[CH]CC=CO + [H] | 96.3
C-O: [CH2]CC=CO + [OH] | 97.0
C-C: [CH]=CO + [CH2]CO | 105.1
O-H: [O]CCC=CO + [H] | 105.7
C-H: O[C]=CCCO + [H] | 109.6
C-H: OC=[C]CCO + [H] | 111.1
C-O: [OH] + [CH]=CCCO | 111.4

### OC=CCF

C-H: OC=C[CH]F + [H] | 83.7
O-H: [O]C=CCF + [H] | 84.8
C-F: [CH2]C=CO + [F] | 96.8
C-C: [CH]=CO + [CH2]F | 104.3
C-H: O[C]=CCF + [H] | 110.0
C-O: [OH] + [CH]=CCF | 110.8
C-H: OC=[C]CF + [H] | 112.2